# Reaction enthalpies from bond strengths, calculated (gas phase, 298.15 K, bond dissociation enthalpies in kcal/mol, machine-learned potential, ±0.5 kcal/mol)

OCCOC(=S)CBr + O -> OO + CCOC(=S)CBr; broken O-C in OCCOC(=S)CBr 95.7, O-H in O 118.6; formed O-O in OO 50.1, C-H in CCOC(=S)CBr 102.9; ΔH 214.3 - 153.0 = 61.3 kcal/mol

S=C(Cc1ccc(Cl)cc1)OCCl + O -> OCOC(=S)Cc1ccc(Cl)cc1 + Cl; broken C-Cl in S=C(Cc1ccc(Cl)cc1)OCCl 81.6, O-H in O 118.6; formed C-O in OCOC(=S)Cc1ccc(Cl)cc1 100.7, Cl-H in Cl 103.0; ΔH 200.2 - 203.7 = -3.5 kcal/mol